Calculated isomers (isolated molecules, 298.15 K, ±0.011 eV):

C9H11ClS

isomer: ΔH relative to the lowest isomer listed (eV)
C=C[C@H](CCl)S/C=C/C#CC: 0.032
C=C[C@H](CCl)S/C=C\C#CC: 0.000

C16H28N3O2P

CO[C@H]1C[C@@H]2CCCCC[C@H]2N1Cc1c(O)n[nH]c1P(C)C: 0.130
CO[C@H]1C[C@H]2CCCCC[C@H]2N1Cc1c(O)n[nH]c1P(C)C: 0.087
CO[C@H]1C[C@H]2CCCCC[C@@H]2N1Cc1c(O)n[nH]c1P(C)C: 0.060
CO[C@H]1C[C@@H]2CCCCC[C@@H]2N1Cc1c(O)n[nH]c1P(C)C: 0.000

C15H22N2O3S

CC(=O)[C@H]1SCC[C@H]2C[C@H](CNc3cnoc3O)CC[C@@H]21: 0.469
CC(=O)[C@H]1SCC[C@H]2C[C@@H](CNc3cnoc3O)CC[C@@H]21: 0.165
CC(=O)[C@H]1SCC[C@H]2C[C@H](CNc3cnoc3O)CC[C@H]21: 0.134
CC(=O)[C@H]1SCC[C@@H]2C[C@H](CNc3cnoc3O)CC[C@H]21: 0.000

C7H12OSi

C#C/C=C\O[Si](C)(C)C: 0.008
C#C/C=C/O[Si](C)(C)C: 0.000